# Conformers of C=CCOc1cccc(C(C)C)c1 (computed, isolated molecules, atoms numbered as in the SMILES, hydrogens last, from a machine-learned potential, ±0.004 eV)

| conformer | shape | ΔE (eV) |
| --- | --- | --- |
| 1 | C1-C2-C3-O4 0°; C2-C3-O4-C5 -180°; C3-O4-C5-C6 180°; C8-C9-C10-C11 -118° | 0.000 |
| 2 | C1-C2-C3-O4 0°; C2-C3-O4-C5 -180°; C3-O4-C5-C6 0°; C8-C9-C10-C11 62° | 0.001 |
| 3 | C1-C2-C3-O4 1°; C2-C3-O4-C5 -179°; C3-O4-C5-C6 0°; C8-C9-C10-C11 122° | 0.003 |
| 4 | C1-C2-C3-O4 125°; C2-C3-O4-C5 178°; C3-O4-C5-C6 0°; C8-C9-C10-C11 -62° | 0.007 |
| 5 | C1-C2-C3-O4 0°; C2-C3-O4-C5 180°; C3-O4-C5-C6 -180°; C8-C9-C10-C11 -62° | 0.009 |